Acidities of CC(=O)c1cccc(C(=O)OCC2CC2)c1 (calculated, gas phase, 298.15 K, ±0.6 kcal/mol)

{"ion_formed": "[CH2-]C(=O)c1cccc(C(=O)OCC2CC2)c1", "atom": "C", "deprotonation_enthalpy_kcal_per_mol": 359.0}